A relaxed molecule, calculated positions (Å). Atoms in the order of the SMILES, hydrogens last

18
C5H10O2S
C 0.159 1.149 2.103
C 1.085 0.400 1.200
C 0.995 0.267 -0.127
O 1.971 -0.403 -0.806
C -0.094 0.826 -0.985
S -0.938 -0.454 -1.965
C -1.440 -1.509 -0.607
O 0.151 -1.181 -2.687
H 0.681 1.965 2.604
H -0.691 1.582 1.578
H -0.234 0.498 2.884
H 1.950 -0.067 1.657
H 1.582 -0.776 -1.617
H 0.314 1.496 -1.744
H -0.859 1.352 -0.419
H -1.919 -2.376 -1.054
H -0.562 -1.802 -0.035
H -2.150 -0.968 0.018

Bonds of each atom but hydrogen, with their lengths:
C1: C2 1.495, H9 1.091, H10 1.089, H11 1.090
C2: C1 1.495, C3 1.337, H12 1.084
C3: C2 1.337, O4 1.365, C5 1.495
O4: C3 1.365, H13 0.974
C5: C3 1.495, S6 1.820, H14 1.092, H15 1.087
S6: C5 1.820, C7 1.791, O8 1.495
C7: S6 1.791, H16 1.087, H17 1.088, H18 1.090
O8: S6 1.495

Double bonds: C2=C3, S6=O8

C2=C3 E: C1 and O4 on opposite sides

SMILES: C/C=C(/O)C[S@](C)=O